Computed conformers of O=[N+]([O-])[C@@H]1CCCC[C@@H]1C(F)F (isolated molecules, atoms numbered as in the SMILES, hydrogens last, from a machine-learned potential, ±0.1 kcal/mol):

conformer: shape | relative energy (kcal/mol)
1: O1-N2-C4-C5 -60°; C8-C9-C10-F11 -175°; N2 on C4 axial; C10 on C9 equatorial | 0.00
2: O1-N2-C4-C5 -166°; C8-C9-C10-F11 61°; N2 on C4 equatorial; C10 on C9 axial | 1.96
3: O1-N2-C4-C5 -46°; C8-C9-C10-F11 -179° | 5.11
4: O1-N2-C4-C5 -95°; C8-C9-C10-F11 68° | 5.39
5: O1-N2-C4-C5 -143°; C8-C9-C10-F11 -48° | 7.03